Conformers of CN(/C=C\CCO)Cc1cccs1 (computed, gas phase, atoms numbered as in the SMILES, hydrogens last, from a machine-learned potential, ±0.4 kJ/mol):

| conformer | shape | ΔE (kJ/mol) |
| --- | --- | --- |
| 1 | C1-N2-C3-C4 -11°; C3-C4-C5-C6 -94°; C4-C5-C6-O7 60°; C5-C6-O7-H23 -56°; C1-N2-C8-C9 -65° | 0.0 |
| 2 | C1-N2-C3-C4 -134°; C3-C4-C5-C6 73°; C4-C5-C6-O7 -70°; C5-C6-O7-H23 12°; C1-N2-C8-C9 167° | 0.3 |
| 3 | C1-N2-C3-C4 -81°; C3-C4-C5-C6 -64°; C4-C5-C6-O7 77°; C5-C6-O7-H23 -39°; C1-N2-C8-C9 174° | 0.4 |
| 4 | C1-N2-C3-C4 154°; C3-C4-C5-C6 -68°; C4-C5-C6-O7 75°; C5-C6-O7-H23 -36°; C1-N2-C8-C9 65° | 1.5 |
| 5 | C1-N2-C3-C4 -103°; C3-C4-C5-C6 13°; C4-C5-C6-O7 -68°; C5-C6-O7-H23 71°; C1-N2-C8-C9 60° | 2.4 |